Vibrations (computed, gas phase, harmonic)

CCOc1nc2onnc2cc1Br, C7H6BrN3O2

Harmonic vibrations (cm^-1): 60, 99, 106, 107, 168, 185, 258, 273, 322, 335, 366, 370, 446, 522, 563, 628, 654, 692, 743, 792, 793, 820, 875, 924, 926, 992, 1050, 1077, 1145, 1186, 1230, 1266, 1306, 1326, 1375, 1391, 1424, 1446, 1460, 1495, 1497, 1507, 1529, 1631, 1647, 3055, 3069, 3114, 3137, 3146, 3226
Zero-point energy: 345 kJ/mol
Entropy at 298.15 K (vibrations below 60 cm^-1 counted as 60): 447.8 J/(mol K)
Rotational constants (GHz): 0.813, 0.433, 0.284

COc1cccc2ccc(C(N)=O)cc12, C12H11NO2

Harmonic vibrations (cm^-1): 51, 77, 91, 129, 177, 189, 239, 259, 303, 323, 341, 377, 424, 438, 472, 507, 527, 551, 576, 588, 617, 659, 700, 733, 752, 770, 806, 854, 869, 885, 898, 928, 979, 998, 1029, 1087, 1094, 1125, 1154, 1160, 1183, 1200, 1220, 1234, 1271, 1305, 1360, 1380, 1411, 1424, 1470, 1484, 1505, 1506, 1519, 1548, 1625, 1628, 1645, 1678, 1754, 3026, 3096, 3160, 3182, 3184, 3201, 3209, 3214, 3224, 3599, 3731
Zero-point energy: 544 kJ/mol
Entropy at 298.15 K (vibrations below 60 cm^-1 counted as 60): 464.3 J/(mol K)
Rotational constants (GHz): 1.040, 0.423, 0.303

CCC(=O)c1n[nH]c(C(=O)[C@@H]2COCC[C@H]2COc2nnon2)n1, C13H16N6O5

Harmonic vibrations (cm^-1): 16, 24, 30, 33, 49, 59, 68, 83, 107, 116, 125, 159, 164, 185, 207, 223, 235, 254, 281, 289, 327, 354, 363, 423, 449, 488, 498, 521, 522, 559, 620, 634, 643, 653, 687, 707, 749, 754, 760, 776, 789, 816, 820, 831, 881, 899, 929, 946, 969, 979, 989, 1012, 1030, 1044, 1052, 1054, 1075, 1081, 1090, 1102, 1114, 1128, 1164, 1168, 1178, 1203, 1244, 1249, 1276, 1284, 1290, 1308, 1323, 1331, 1340, 1346, 1372, 1375, 1386, 1402, 1411, 1418, 1426, 1440, 1473, 1475, 1487, 1491, 1498, 1507, 1510, 1516, 1518, 1524, 1568, 1636, 1747, 1767, 2987, 3000, 3034, 3048, 3049, 3061, 3069, 3071, 3101, 3116, 3120, 3123, 3132, 3140, 3141, 3645
Zero-point energy: 815 kJ/mol
Entropy at 298.15 K (vibrations below 60 cm^-1 counted as 60): 652.3 J/(mol K)
Rotational constants (GHz): 0.512, 0.086, 0.081